Bond lengths and angles (calculated, gas phase, atoms numbered as in the SMILES, hydrogens last)

C=Cc1ccccc1[C@H](CNC(C)=O)N[C@@H]1CC[C@H]2CNC[C@H]2C1:

bond,length (Å)
C1=C2,1.336
C2-C3,1.477
C3:C4,1.398
C4:C5,1.388
C5:C6,1.389
C6:C7,1.390
C7:C8,1.393
C8-C9,1.521
C9-C10,1.530
C10-N11,1.445
N11-C12,1.361
C12-C13,1.508
C12=O14,1.221
C9-N15,1.457
N15-C16,1.464
C16-C17,1.523
C17-C18,1.524
C18-C19,1.527
C19-C20,1.522
C20-N21,1.469
N21-C22,1.473
C22-C23,1.537
C23-C24,1.524
C8:C3,1.407
C24-C16,1.522
C23-C19,1.536

angle,value (degrees)
C1-C2-C3,123.4
C2-C3-C4,119.8
C2-C3-C8,121.2
C4-C3-C8,119.0
C3-C4-C5,121.4
C4-C5-C6,119.6
C5-C6-C7,119.6
C6-C7-C8,121.4
C7-C8-C9,120.9
C7-C8-C3,119.0
C9-C8-C3,120.0
C8-C9-C10,110.2
C8-C9-N15,116.2
C10-C9-N15,107.7

C1CC[C@H]2COCCN[C@@H]2SC1:

bond,length (Å)
C1-C2,1.525
C2-C3,1.533
C3-C4,1.536
C4-C5,1.534
C5-O6,1.411
O6-C7,1.414
C7-C8,1.521
C8-N9,1.467
N9-C10,1.456
C10-S11,1.810
S11-C12,1.808
C12-C1,1.522
C10-C4,1.542

angle,value (degrees)
C2-C1-C12,115.2
C1-C2-C3,116.9
C2-C3-C4,114.1
C3-C4-C5,108.7
C3-C4-C10,114.9
C5-C4-C10,110.0
C4-C5-O6,116.0
C5-O6-C7,115.6
O6-C7-C8,112.2
C7-C8-N9,117.2
C8-N9-C10,117.5
N9-C10-S11,107.6
N9-C10-C4,110.7
S11-C10-C4,116.8